Molecules relaxed and distorted: calculated positions (Å); atoms in the order of the SMILES, hydrogens last

**N[C@@H]1CC[C@@H](c2ccc(Cl)cc2)C1=O**

274.0 kcal/mol higher:
26
positions
N -0.108 -2.983 -2.350
C -0.322 -2.152 -1.201
C -1.357 -2.300 -0.296
C -1.198 -1.208 0.637
C -0.823 -0.168 -0.097
C -0.039 1.026 0.488
C 0.438 2.346 -0.572
C 1.015 3.190 -0.005
C 1.334 3.302 1.417
Cl 2.083 4.618 2.058
C 0.841 2.248 2.252
C 0.154 1.322 1.745
C 0.238 -0.663 -1.228
O 0.599 -0.408 -2.157
H 0.285 -3.825 -2.253
H 0.629 -2.486 -3.115
H 0.755 -2.598 -0.508
H -1.195 -3.219 0.347
H -2.255 -2.362 -0.868
H -1.969 -0.937 1.112
H -0.291 -1.387 1.495
H -1.471 0.130 -0.971
H 0.308 2.051 -1.627
H 1.452 3.993 -0.472
H 0.939 2.549 3.489
H -0.173 0.517 2.421

Relaxed:
26
positions
N -0.150 -3.003 -2.379
C -0.083 -2.316 -1.108
C -1.322 -2.405 -0.224
C -1.158 -1.199 0.706
C -0.704 -0.076 -0.230
C 0.014 1.106 0.370
C 0.510 2.114 -0.461
C 1.169 3.216 0.067
C 1.328 3.319 1.442
Cl 2.140 4.696 2.107
C 0.838 2.339 2.290
C 0.183 1.237 1.747
C 0.077 -0.819 -1.318
O 0.677 -0.324 -2.239
H 0.147 -3.965 -2.296
H 0.472 -2.543 -3.034
H 0.788 -2.601 -0.495
H -1.397 -3.349 0.313
H -2.207 -2.297 -0.852
H -2.067 -0.951 1.250
H -0.378 -1.414 1.440
H -1.589 0.295 -0.762
H 0.392 2.027 -1.531
H 1.555 3.990 -0.579
H 0.964 2.436 3.358
H -0.201 0.483 2.419

**OB(O)C[C@@H](F)Br**

Relaxed:
12
positions
O 0.667 2.121 0.300
B 0.131 0.895 0.555
O 0.170 0.421 1.827
C -0.579 -0.007 -0.534
C -0.166 -1.448 -0.433
F -0.875 -2.224 -1.305
Br 1.727 -1.642 -0.866
H 0.636 2.370 -0.622
H 0.623 1.019 2.425
H -1.659 0.023 -0.359
H -0.403 0.338 -1.552
H -0.272 -1.862 0.564

4.1 kcal/mol higher:
12
positions
O 0.675 2.102 0.308
B 0.130 0.875 0.563
O 0.163 0.401 1.811
C -0.555 0.008 -0.512
C -0.202 -1.427 -0.431
F -0.874 -2.235 -1.277
Br 1.699 -1.646 -0.865
H 0.650 2.388 -0.622
H 0.646 0.967 2.407
H -1.636 0.048 -0.364
H -0.394 0.348 -1.606
H -0.268 -1.848 0.528